Isomers of C12H12O, calculated (isolated molecules, 298.15 K, ±2 kJ/mol)

| isomer | enthalpy above the lowest of these (kJ/mol) |
| --- | --- |
| O/C=C/C=C/C=C/c1ccccc1 | 14.0 |
| C#Cc1cccc(/C=C/CCO)c1 | 107.4 |
| C=CCC(=O)c1cccc(C=C)c1 | 0.0 |
| C=Cc1cccc(/C=C/CC=O)c1 | 13.3 |